Deprotonation enthalpies, computed (isolated molecules, 298.15 K, from a machine-learned potential, ±0.5 kcal/mol)

**O=[N+]([O-])CCC[N+](=O)[O-]**

ion formed	atom	deprotonation enthalpy (kcal/mol)
O=[N+]([O-])[CH-]CC[N+](=O)[O-]	C	341.5

**CCNC(=O)OCS**

ion formed	atom	deprotonation enthalpy (kcal/mol)
CCNC(=O)OC[S-]	S	340.0
CC[N-]C(=O)OCS	N	354.7